# Calculated conformers (isolated molecules, atoms numbered as in the SMILES, hydrogens last, from a machine-learned potential, ±0.4 kJ/mol)

## Nc1ccc(CSC[N+](=O)[O-])cc1

conformer: shape | ΔE (kJ/mol)
1: H14-N1-C2-C3 -157°; C4-C5-C6-S7 -71°; C5-C6-S7-C8 -56°; C6-S7-C8-N9 -79°; S7-C8-N9-O10 -104° | 0.00
2: H14-N1-C2-C3 -158°; C4-C5-C6-S7 71°; C5-C6-S7-C8 56°; C6-S7-C8-N9 79°; S7-C8-N9-O10 104° | 0.29
3: H14-N1-C2-C3 27°; C4-C5-C6-S7 -70°; C5-C6-S7-C8 -57°; C6-S7-C8-N9 -69°; S7-C8-N9-O10 -45° | 6.18
4: H14-N1-C2-C3 156°; C4-C5-C6-S7 -115°; C5-C6-S7-C8 48°; C6-S7-C8-N9 -85°; S7-C8-N9-O10 -41° | 8.53
5: H14-N1-C2-C3 157°; C4-C5-C6-S7 -88°; C5-C6-S7-C8 -180°; C6-S7-C8-N9 -76°; S7-C8-N9-O10 84° | 9.42

## O=C(N[C@H]1CCCNC1)c1cccnn1

1: O1-C2-N3-C4 -3°; C2-N3-C4-C5 156°; O1-C2-C10-C11 -1°; N3 on C4 equatorial | 0.00
2: O1-C2-N3-C4 0°; C2-N3-C4-C5 160°; O1-C2-C10-C11 -2°; N3 on C4 axial | 1.36
3: O1-C2-N3-C4 -1°; C2-N3-C4-C5 -62°; O1-C2-C10-C11 -1°; N3 on C4 equatorial | 7.34
4: O1-C2-N3-C4 1°; C2-N3-C4-C5 -121°; O1-C2-C10-C11 -2°; N3 on C4 axial; hydrogen bond N3-H···N15 2.10 Å; hydrogen bond N8-H···O1 2.14 Å | 11.31

## COC(=O)CNC(=O)OCS

1: C1-O2-C3-O4 0°; O2-C3-C5-N6 179°; C3-C5-N6-C7 -180°; C5-N6-C7-O8 1°; N6-C7-O9-C10 177° | 0.00
2: C1-O2-C3-O4 0°; O2-C3-C5-N6 176°; C3-C5-N6-C7 -78°; C5-N6-C7-O8 -17°; N6-C7-O9-C10 176° | 1.87
3: C1-O2-C3-O4 2°; O2-C3-C5-N6 5°; C3-C5-N6-C7 71°; C5-N6-C7-O8 16°; N6-C7-O9-C10 178° | 5.77
4: C1-O2-C3-O4 0°; O2-C3-C5-N6 171°; C3-C5-N6-C7 -68°; C5-N6-C7-O8 162°; N6-C7-O9-C10 179° | 9.39
5: C1-O2-C3-O4 -1°; O2-C3-C5-N6 -176°; C3-C5-N6-C7 76°; C5-N6-C7-O8 17°; N6-C7-O9-C10 -178° | 12.31

## C[Si](C)(C)[C@H]1C=C1C1CC1

1: C1-Si2-C5-C6 -157°; C6-C7-C8-C9 148° | 0.00
2: C1-Si2-C5-C6 -142°; C6-C7-C8-C9 -6° | 7.53
3: C1-Si2-C5-C6 -35°; C6-C7-C8-C9 -60° | 8.31